## Bond dissociation enthalpy by substituent (calculated, isolated molecules, 298.15 K, ±0.02 eV)

{"substituent": "methoxy", "molecule": "COCCCCCCc1ccccc1", "product": "[CH2]CCCOC + [CH2]Cc1ccccc1", "bond_dissociation_enthalpy_ev": 3.851}
{"substituent": "ethyl", "molecule": "CCCCCCCCc1ccccc1", "product": "[CH2]CCCCC + [CH2]Cc1ccccc1", "bond_dissociation_enthalpy_ev": 3.866}
{"substituent": "mercapto", "molecule": "SCCCCCCc1ccccc1", "product": "[CH2]CCCS + [CH2]Cc1ccccc1", "bond_dissociation_enthalpy_ev": 3.883}
{"substituent": "acetyl", "molecule": "CC(=O)CCCCCCc1ccccc1", "product": "[CH2]CCCC(C)=O + [CH2]Cc1ccccc1", "bond_dissociation_enthalpy_ev": 3.904}
{"substituent": "methylthio", "molecule": "CSCCCCCCc1ccccc1", "product": "[CH2]CCCSC + [CH2]Cc1ccccc1", "bond_dissociation_enthalpy_ev": 3.906}

{"substituent": "H", "molecule": "[SiH3]OCCc1ccccc1", "product": "[SiH3] + [O]CCc1ccccc1", "bond_dissociation_enthalpy_ev": 4.873}
{"substituent": "methoxycarbonyl", "molecule": "COC(=O)[SiH2]OCCc1ccccc1", "product": "COC(=O)[SiH2] + [O]CCc1ccccc1", "bond_dissociation_enthalpy_ev": 4.989}
{"substituent": "chloromethyl", "molecule": "ClC[SiH2]OCCc1ccccc1", "product": "[SiH2]CCl + [O]CCc1ccccc1", "bond_dissociation_enthalpy_ev": 5.095}
{"substituent": "aminomethyl", "molecule": "NC[SiH2]OCCc1ccccc1", "product": "NC[SiH2] + [O]CCc1ccccc1", "bond_dissociation_enthalpy_ev": 5.106}
{"substituent": "dimethylamino", "molecule": "CN(C)[SiH2]OCCc1ccccc1", "product": "CN(C)[SiH2] + [O]CCc1ccccc1", "bond_dissociation_enthalpy_ev": 5.131}

{"substituent": "hydroxy", "molecule": "C#Cc1ncc(O)cn1", "product": "C#Cc1n[c]c(O)cn1 + [H]", "bond_dissociation_enthalpy_ev": 4.574}
{"substituent": "isopropyl", "molecule": "C#Cc1ncc(C(C)C)cn1", "product": "C#Cc1n[c]c(C(C)C)cn1 + [H]", "bond_dissociation_enthalpy_ev": 4.575}
{"substituent": "acetyl", "molecule": "C#Cc1ncc(C(C)=O)cn1", "product": "C#Cc1n[c]c(C(C)=O)cn1 + [H]", "bond_dissociation_enthalpy_ev": 4.584}
{"substituent": "ethyl", "molecule": "C#Cc1ncc(CC)cn1", "product": "C#Cc1n[c]c(CC)cn1 + [H]", "bond_dissociation_enthalpy_ev": 4.602}
{"substituent": "methyl", "molecule": "C#Cc1ncc(C)cn1", "product": "C#Cc1n[c]c(C)cn1 + [H]", "bond_dissociation_enthalpy_ev": 4.603}